# Computed bonds broken and formed (isolated molecules, 298.15 K, bond dissociation enthalpies in kJ/mol, ±2 kJ/mol)

C=CC1NC(=O)NC1=O + OO -> O=C1NC(=O)C(O)N1 + C=CO; broken C-C in C=CC1NC(=O)NC1=O 360, O-O in OO 210; formed C-O in O=C1NC(=O)C(O)N1 342, C-O in C=CO 459; ΔH 570 - 801 = -231 kJ/mol